# Calculated geometry (gas phase, Å, at the energy minimum)

36
C12H21NOS
O -0.141 1.241 1.116
H -3.082 -1.102 0.239
H 1.845 1.187 -2.046
H -1.801 -0.655 -1.951
C 2.174 -0.896 -0.640
H -0.272 0.791 -3.114
H -0.274 2.240 2.871
H 2.801 -2.726 0.022
C -2.256 0.111 -1.316
C 1.278 -0.463 1.741
H 2.666 -2.032 2.185
C -0.254 1.508 -2.286
C -1.627 1.492 -1.606
H -1.583 2.075 -0.685
C -0.469 1.245 2.482
C -1.036 -0.990 0.761
C -2.288 -0.358 0.146
N 2.007 -2.117 0.148
H -3.300 0.161 -1.632
S 0.586 -0.006 3.344
H -0.108 2.491 -2.740
H 1.107 1.999 -0.678
H 1.008 -2.588 1.943
C 1.764 -1.888 1.584
H 0.196 -0.781 -1.305
H -0.790 -1.923 0.249
H 2.443 -1.192 -1.654
C 0.957 1.203 -1.408
H -1.265 -1.252 1.797
H 2.112 0.214 1.561
H -2.306 2.024 -2.274
C 0.202 -0.096 0.716
H 2.976 -0.237 -0.278
H -2.599 0.491 0.760
C 0.841 -0.144 -0.701
H -1.513 0.972 2.649
SMILES: C1CCC[C@@]23OCS[C@H]2CNC[C@@H]3CC1

36
C12H21NOS
H -2.781 -1.375 1.019
H -1.874 0.185 -2.206
N -2.400 -1.977 -0.928
H 1.426 -1.050 -1.443
C 2.081 0.064 1.775
H 1.301 1.065 3.495
H 0.558 2.399 -2.901
C -0.969 -0.418 -2.102
H -2.112 0.750 -0.042
C -0.907 0.394 1.702
H 0.129 2.109 0.899
H -0.421 -0.483 2.137
C -1.409 -1.866 -1.995
H 1.624 -0.868 2.114
H -3.253 -1.522 -1.228
S 0.128 0.052 -3.457
H 3.068 -0.418 -0.054
H 0.759 -1.589 0.074
H -1.194 -2.052 0.747
H -1.822 0.530 2.281
H -1.853 -2.217 -2.925
H -0.562 -2.516 -1.769
O 0.046 1.440 -1.193
C -1.944 -1.380 0.320
H 2.193 1.091 -0.120
C 2.135 0.063 0.243
C -1.337 0.044 0.274
H 2.034 2.138 2.325
H 3.103 0.041 2.157
C 1.386 1.263 2.424
C -0.270 0.086 -0.828
H 1.819 1.303 -2.267
C 1.016 -0.694 -0.496
H -0.455 2.346 2.523
C 0.009 1.615 1.860
C 0.747 1.446 -2.416
SMILES: C1CCC[C@@]23OCS[C@H]2CNC[C@H]3CC1

37
C13H22S2
H -2.030 2.051 -0.502
C 0.927 -0.008 -1.454
C -1.670 -0.922 -0.298
H -3.425 0.246 0.173
H -2.085 -1.777 0.240
H -1.760 -0.337 2.351
C 0.822 -0.488 0.009
C 0.260 1.331 -1.813
H 0.033 1.340 2.706
C 1.677 -0.027 2.397
H -0.562 -1.619 2.230
H 0.529 -0.782 -2.110
H 1.990 0.068 -1.686
C 1.877 0.197 0.898
C -1.193 1.288 -2.327
C -0.592 -0.249 0.561
C -2.795 0.030 -0.694
H 2.403 0.582 2.937
C 2.990 -2.003 -0.281
H 1.909 -1.070 2.619
H 1.863 1.269 0.675
H -1.312 2.148 -2.989
H -3.193 1.824 -1.771
S 3.527 -0.395 0.395
H -1.224 -1.332 -1.204
H 3.558 -2.804 0.185
C 0.255 0.277 2.850
H 0.862 1.764 -2.614
H -0.724 0.834 0.476
H 3.164 -2.010 -1.355
C -0.734 -0.555 2.047
H -1.321 0.406 -2.962
H 0.334 2.039 -0.982
H -3.436 -0.479 -1.418
H 0.159 0.075 3.917
C -2.327 1.360 -1.295
S 1.246 -2.268 0.090
SMILES: C1CCC[C@@]23SCS[C@@H]2CCC[C@@H]3CC1

37
C13H22S2
C -1.279 1.322 2.466
H -2.372 1.322 2.416
H 0.465 -2.487 -2.989
H -1.023 1.845 3.390
C 1.044 -0.842 -1.744
H -0.682 2.449 -0.807
S 1.881 1.260 -0.433
C 3.316 0.221 -0.825
C 0.668 -0.409 2.193
C -1.429 0.036 -1.895
H -1.446 -0.812 2.058
C 0.672 -0.124 -0.428
H -0.907 -0.406 3.652
H -0.965 0.667 -2.656
C 0.120 -2.000 -2.077
H 3.834 -0.074 0.085
H -2.219 1.889 -0.181
H 0.369 2.185 1.395
H 0.946 -0.104 -2.537
C -1.136 1.759 -0.089
S 2.795 -1.288 -1.711
C -0.789 -0.131 2.603
H 1.278 0.490 2.302
H 0.158 -2.751 -1.288
H -1.043 3.193 1.476
H 1.080 -1.134 2.897
C 0.889 -1.016 0.803
H -1.357 -0.338 0.164
H 1.906 -1.408 0.764
H 0.228 -1.883 0.701
C -0.717 2.162 1.321
C -1.315 -1.447 -2.262
H -2.483 0.317 -1.870
H -2.007 -2.011 -1.636
H 3.983 0.812 -1.447
C -0.825 0.326 -0.519
H -1.640 -1.591 -3.292
SMILES: C1CCC[C@@]23SCS[C@H]2CCC[C@@H]3CC1